Bird cut from silver, Ag36, computed

Root-mean-square spreads of the atoms along three axes (Å): as cut 4.0 × 3.8 × 1.3, relaxed 2.9 × 2.3 × 1.7

Energy released: 14.0 eV, error not measured